## Binding of pairs of molecules, computed (isolated molecules, best geometry found, against the relaxed molecules far apart, ±0.1 kcal/mol)

pair	interaction energy (kcal/mol)	closest contact
C[C@@H](C#N)CN with aniline, Nc1ccccc1	-6.9	N···H 2.31 Å